Geometry (calculated, gas phase, Å, at the energy minimum)

23
C8H11NO2S
H 1.1590 -0.1237 -3.1255
C 0.9887 0.6811 -2.4106
C 1.4044 -1.5111 -0.7399
H 0.5987 1.5523 -2.9248
S -2.2084 -0.1490 0.4905
H 2.4425 -3.1806 0.1045
C 0.2528 -0.7329 -0.6611
C -0.7006 -1.0521 0.3190
H 0.3067 1.5090 1.0164
C 1.5515 -2.5677 0.1516
C -1.7003 1.1252 1.6823
H -1.3700 0.6416 2.6017
H 1.9226 0.9385 -1.9110
H -1.1744 -2.4110 1.8920
H -1.1577 2.0222 -0.6838
H -0.4456 2.8406 1.8954
H -2.6167 1.6794 1.8853
O -0.0076 0.3165 -1.4646
C -0.4393 -2.1423 1.1433
O -1.0136 2.7166 -0.0317
H 2.1762 -1.3161 -1.4674
N 0.6599 -2.8990 1.0840
C -0.6286 2.0626 1.1545
SMILES: COc1ccncc1SCCO

15
C6H5N3O
O 0.2296 1.1588 0.7774
C 0.6432 -0.8755 -0.4811
N -1.3006 -1.9339 -1.4450
N -3.1583 1.8001 0.7142
C -1.5407 0.0017 -0.2251
C 0.0085 -1.8723 -1.2178
N -2.0782 -0.9827 -0.9392
C -2.4490 0.9913 0.2886
H 0.5826 -2.6763 -1.6567
H 2.1944 1.3641 0.1384
C 1.6215 1.2609 1.0596
H 1.7324 2.1530 1.6638
H 1.7119 -0.8948 -0.3402
H 1.9652 0.3906 1.6179
C -0.1624 0.1150 0.0449
SMILES: COc1ccnnc1C#N

29
C11H12N4O2
C 0.5350 -2.3514 -2.7697
H 0.5999 -3.2185 -3.4269
H 2.0854 4.3527 2.6403
N 0.1686 -0.1516 1.1764
H 0.3451 -0.8383 1.8933
H -2.2265 2.9377 -1.2240
C 0.6384 1.1218 1.5100
H -0.0722 -1.5876 -3.2511
H -1.8401 3.9903 0.1568
H -0.5384 -4.7227 -1.8956
C 0.6313 3.4792 1.3082
O 0.5580 0.0838 -1.0626
O -0.9546 2.1131 0.0894
C -0.2095 -2.0142 -0.2843
H 1.5292 -1.9296 -2.6421
C -1.4373 3.2762 -0.5630
C 0.0798 2.2788 0.9199
C -0.0440 -2.7358 -1.4538
H 0.2973 4.4250 0.9118
N -0.5363 -3.9828 -1.2182
H -1.1225 -2.6280 1.6793
H -0.6449 3.7454 -1.1466
N 2.0576 2.3334 2.8725
C 0.2074 -0.6192 -0.1332
C -0.8267 -2.8761 0.6746
C 1.6262 3.4390 2.2894
C -1.0161 -4.0855 0.0667
H -1.4498 -4.9996 0.4283
N 1.5595 1.1645 2.4544
SMILES: COc1ccnnc1NC(=O)c1cc[nH]c1C

18
C6H8N2OS
H -1.2841 3.0402 1.4671
C 0.4034 -0.4889 -0.2127
H 2.4644 -2.5865 1.1107
C 1.9721 -2.1810 0.2347
H -1.6930 2.4751 3.1086
C 0.3962 -0.7179 -1.5650
C -0.4403 0.5436 0.2686
N -1.2214 1.0435 -1.8506
C -1.6293 2.1987 2.0589
H -0.5004 -0.0392 -3.4094
C -0.4479 0.0922 -2.3376
S -0.4427 0.8496 1.9928
H -2.5986 1.8743 1.6945
H 1.0007 -1.4791 -2.0326
O 1.1269 -1.1433 0.7096
H 1.3883 -2.9606 -0.2553
N -1.2102 1.2659 -0.5244
H 2.7160 -1.7865 -0.4579
SMILES: COc1ccnnc1SC